Conformers of O=C(O)[C@@H]1C=CCC[C@@H]1[C@H]1CO1, calculated (isolated molecules, atoms numbered as in the SMILES, hydrogens last, ±0.004 eV):

conformer: shape | relative energy (eV)
1: O1-C2-O3-H13 -1°; O1-C2-C4-C5 105°; C8-C9-C10-C11 100° | 0.000
2: O1-C2-O3-H13 5°; O1-C2-C4-C5 15°; C8-C9-C10-C11 86° | 0.052
3: O1-C2-O3-H13 0°; O1-C2-C4-C5 -132°; C8-C9-C10-C11 -24° | 0.084
4: O1-C2-O3-H13 0°; O1-C2-C4-C5 -88°; C8-C9-C10-C11 96° | 0.089
5: O1-C2-O3-H13 -5°; O1-C2-C4-C5 -149°; C8-C9-C10-C11 86° | 0.091